Relaxed molecules, calculated positions (Å). Atoms in the order of the SMILES, hydrogens last

# CC(=O)C/C=C(\O)Cc1ccccc1

Double bonds: C2=O3, C5=C6
Aromatic bonds: C9:C10, C9:C14, C10:C11, C11:C12, C12:C13, C13:C14

28
CC(=O)C/C=C(\O)Cc1ccccc1
C -3.203 0.700 2.233
C -1.871 1.381 2.333
O -1.762 2.594 2.283
C -0.636 0.516 2.438
C -0.040 0.343 1.062
C 0.534 1.352 0.391
O 0.600 2.629 0.845
C 1.219 1.228 -0.939
C 1.243 -0.163 -1.504
C 0.222 -0.605 -2.343
C 0.222 -1.904 -2.840
C 1.248 -2.779 -2.500
C 2.272 -2.348 -1.665
C 2.268 -1.048 -1.172
H -3.165 -0.061 1.453
H -3.416 0.189 3.172
H -3.984 1.423 2.019
H 0.068 1.022 3.102
H -0.880 -0.455 2.863
H -0.059 -0.633 0.603
H -0.084 2.780 1.519
H 2.237 1.606 -0.814
H 0.723 1.911 -1.632
H -0.577 0.075 -2.609
H -0.575 -2.230 -3.494
H 1.250 -3.789 -2.886
H 3.075 -3.021 -1.401
H 3.065 -0.714 -0.519

# N#C[C@@H](Br)CB(O)O

Triple bond: N1#C2

13
N#C[C@@H](Br)CB(O)O
N -3.622 0.038 0.205
C -2.495 0.266 0.334
C -1.065 0.525 0.440
Br -0.581 0.498 2.336
C -0.226 -0.486 -0.327
B 1.307 -0.097 -0.351
O 2.324 -1.002 -0.326
O 1.611 1.223 -0.452
H -0.852 1.540 0.116
H -0.588 -0.497 -1.361
H -0.404 -1.483 0.077
H 2.036 -1.908 -0.222
H 2.557 1.383 -0.470